Reaction enthalpies from bond strengths, calculated (isolated molecules, 298.15 K, bond dissociation enthalpies in kcal/mol, ±0.5 kcal/mol)

NNc1nc(CO)ns1 + hydrogen chloride, Cl -> NNc1nc(C(O)Cl)ns1 + hydrogen, [H][H]
Broken: C-H in NNc1nc(CO)ns1 82.2, Cl-H in hydrogen chloride, Cl 103.0
Formed: C-Cl in NNc1nc(C(O)Cl)ns1 68.0, H-H in hydrogen, [H][H] 104.1
ΔH = 185.2 - 172.1 = 13.1 kcal/mol